Calculated positions (Å), relaxed molecules. Atoms in the order of the SMILES, hydrogens last

## CP(C)c1ccc(C=O)o1

Double bond: C8=O9
Aromatic bonds: C4:C5, C4:O10, C5:C6, C6:C7, C7:O10

atom x y z
C1 -2.022 1.562 -0.067
P2 -1.105 0.881 1.373
C3 0.272 2.096 1.442
C4 -0.250 -0.488 0.554
C5 -0.174 -1.811 0.894
C6 0.623 -2.450 -0.093
C7 0.982 -1.472 -0.973
C8 1.787 -1.481 -2.188
O9 2.305 -2.481 -2.635
O10 0.460 -0.272 -0.593
H11 -1.368 1.741 -0.918
H12 -2.487 2.501 0.232
H13 -2.811 0.870 -0.356
H14 0.754 2.220 0.473
H15 1.008 1.772 2.174
H16 -0.133 3.054 1.767
H17 -0.640 -2.257 1.755
H18 0.905 -3.485 -0.163
H19 1.894 -0.501 -2.680

## CSn1ccc(=O)cc1

Double bond: C6=O7
Aromatic bonds: N3:C4, N3:C9, C4:C5, C5:C6, C6:C8, C8:C9

atom x y z
C1 2.112 -0.988 1.534
S2 0.596 -0.237 2.143
N3 -0.195 0.111 0.683
C4 -1.017 -0.825 0.092
C5 -1.625 -0.597 -1.090
C6 -1.447 0.658 -1.814
O7 -1.986 0.893 -2.890
C8 -0.571 1.609 -1.136
C9 0.009 1.318 0.048
H10 1.896 -1.891 0.969
H11 2.688 -1.247 2.421
H12 2.679 -0.283 0.931
H13 -1.133 -1.740 0.654
H14 -2.268 -1.350 -1.520
H15 -0.396 2.568 -1.600
H16 0.657 2.001 0.576

## C[Si](C)(C)/C=C\C=N/c1ccc(Cl)cc1

Double bonds: C5=C6, C7=N8
Aromatic bonds: C9:C10, C9:C15, C10:C11, C11:C12, C12:C14, C14:C15

C5=C6 Z: Si2 and C7 on the same side
C7=N8 Z: C6 and C9 on the same side

atom x y z
C1 -3.618 1.400 2.098
Si2 -2.693 0.674 0.649
C3 -2.682 1.895 -0.764
C4 -3.511 -0.922 0.127
C5 -0.939 0.357 1.252
C6 0.123 -0.109 0.565
C7 0.044 -0.508 -0.838
N8 0.999 -0.888 -1.602
C9 2.330 -0.849 -1.139
C10 2.959 0.356 -0.826
C11 4.298 0.376 -0.454
C12 5.004 -0.817 -0.388
Cl13 6.673 -0.798 0.076
C14 4.394 -2.025 -0.700
C15 3.062 -2.036 -1.090
H16 -4.652 1.617 1.830
H17 -3.630 0.711 2.944
H18 -3.158 2.332 2.431
H19 -2.146 1.511 -1.632
H20 -2.204 2.829 -0.466
H21 -3.702 2.126 -1.077
H22 -4.556 -0.740 -0.130
H23 -3.486 -1.655 0.934
H24 -3.030 -1.369 -0.743
H25 -0.746 0.594 2.298
H26 1.085 -0.224 1.050
H27 -0.947 -0.519 -1.285
H28 2.399 1.279 -0.890
H29 4.790 1.307 -0.216
H30 4.962 -2.942 -0.651
H31 2.579 -2.964 -1.360